Enthalpies of homolysis of CN(C)c1cccc(C=CCF)c1 (computed, isolated molecules, 298.15 K, machine-learned potential, ±2 kJ/mol)

bond: radicals formed | enthalpy of homolysis (kJ/mol)
C-N: [CH3] + C[N]c1cccc(C=CCF)c1 | 293.6
C-H: CN(C)c1cccc(C=C[CH]F)c1 + [H] | 334.8
C-H: [CH2]N(C)c1cccc(C=CCF)c1 + [H] | 377.3
C-F: [CH2]C=Cc1cccc(N(C)C)c1 + [F] | 389.8
C-N: C[N]C + FCC=Cc1c[c]ccc1 | 396.1
C-C: [CH]=Cc1cccc(N(C)C)c1 + [CH2]F | 427.7
C-H: CN(C)c1cccc([C]=CCF)c1 + [H] | 437.0
C-H: CN(C)c1cccc(C=[C]CF)c1 + [H] | 459.4
C-H: CN(C)c1[c]c(C=CCF)ccc1 + [H] | 463.7
C-H: CN(C)c1[c]ccc(C=CCF)c1 + [H] | 466.1
C-H: CN(C)c1c[c]cc(C=CCF)c1 + [H] | 470.2
C-H: CN(C)c1cc[c]c(C=CCF)c1 + [H] | 473.7
C-C: CN(C)c1c[c]ccc1 + [CH]=CCF | 488.9